Proton affinities of N#CC(NC(=O)c1ccccc1)C(N)=O, computed (isolated molecules, 298.15 K, machine-learned potential, ±0.6 kcal/mol)

ion formed                      atom  proton affinity (kcal/mol)
N#CC(NC(=[OH+])c1ccccc1)C(N)=O  O     214.5